Calculated acidities (isolated molecules, 298.15 K, ±0.5 kcal/mol)

**Nc1cc(O)cc(Cc2ccccc2)c1**

ion formed	atom	deprotonation enthalpy (kcal/mol)
Nc1cc([O-])cc(Cc2ccccc2)c1	O	347.4
[NH-]c1cc(O)cc(Cc2ccccc2)c1	N	362.2

**Nc1cc(S)cc(C(F)(F)F)c1**

ion formed	atom	deprotonation enthalpy (kcal/mol)
Nc1cc([S-])cc(C(F)(F)F)c1	S	333.1
[NH-]c1cc(S)cc(C(F)(F)F)c1	N	353.0

**O=C(O)c1cc(Br)cc(CO)c1**

ion formed	atom	deprotonation enthalpy (kcal/mol)
O=C([O-])c1cc(Br)cc(CO)c1	O	332.5
O=C(O)c1cc(Br)cc(C[O-])c1	O	358.8

**O=C(O)c1cc(S)cc([N+](=O)[O-])c1**

ion formed	atom	deprotonation enthalpy (kcal/mol)
O=C(O)c1cc([S-])cc([N+](=O)[O-])c1	S	323.0
O=C([O-])c1cc(S)cc([N+](=O)[O-])c1	O	327.3

**O=[N+]([O-])c1cc(S)cc(Cl)c1**

ion formed	atom	deprotonation enthalpy (kcal/mol)
O=[N+]([O-])c1cc([S-])cc(Cl)c1	S	322.5